## Conformers (computed, gas phase, atoms numbered as in the SMILES, hydrogens last, ±0.1 kcal/mol)

### CCO[C@@H]1NCCC[C@H]2CC[C@H]21

| conformer | shape | relative energy (kcal/mol) |
| --- | --- | --- |
| 1 | C1-C2-O3-C4 179°; C2-O3-C4-N5 -82° | 0.00 |
| 2 | C1-C2-O3-C4 172°; C2-O3-C4-N5 -176° | 0.44 |
| 3 | C1-C2-O3-C4 168°; C2-O3-C4-N5 -170° | 0.44 |
| 4 | C1-C2-O3-C4 -87°; C2-O3-C4-N5 -88° | 0.65 |
| 5 | C1-C2-O3-C4 83°; C2-O3-C4-N5 -141° | 1.97 |

### Cc1ccc(C[C@@H](Br)CC#N)cc1

| conformer | shape | relative energy (kcal/mol) |
| --- | --- | --- |
| 1 | C4-C5-C6-C7 103°; C5-C6-C7-Br8 178°; C6-C7-C9-C10 -54° | 0.00 |
| 2 | C4-C5-C6-C7 89°; C5-C6-C7-Br8 -69°; C6-C7-C9-C10 61° | 0.33 |
| 3 | C4-C5-C6-C7 77°; C5-C6-C7-Br8 67°; C6-C7-C9-C10 64° | 0.98 |
| 4 | C4-C5-C6-C7 106°; C5-C6-C7-Br8 176°; C6-C7-C9-C10 174° | 1.20 |
| 5 | C4-C5-C6-C7 76°; C5-C6-C7-Br8 65°; C6-C7-C9-C10 -55° | 1.78 |

### C1CCN(CCCS[C@@H]2CSCN2)CC1

| conformer | shape | relative energy (kcal/mol) |
| --- | --- | --- |
| 1 | C3-N4-C5-C6 -62°; N4-C5-C6-C7 -55°; C5-C6-C7-S8 -70°; C6-C7-S8-C9 116°; C7-S8-C9-C10 62°; C5 on N4 equatorial; hydrogen bond N13-H···N4 2.11 Å | 0.00 |
| 2 | C3-N4-C5-C6 68°; N4-C5-C6-C7 56°; C5-C6-C7-S8 -176°; C6-C7-S8-C9 -78°; C7-S8-C9-C10 -164°; C5 on N4 equatorial | 2.33 |
| 3 | C3-N4-C5-C6 68°; N4-C5-C6-C7 61°; C5-C6-C7-S8 -93°; C6-C7-S8-C9 128°; C7-S8-C9-C10 51°; C5 on N4 equatorial; hydrogen bond N13-H···N4 2.06 Å | 2.60 |
| 4 | C3-N4-C5-C6 -70°; N4-C5-C6-C7 -129°; C5-C6-C7-S8 57°; C6-C7-S8-C9 53°; C7-S8-C9-C10 41°; C5 on N4 equatorial; hydrogen bond N13-H···N4 2.05 Å | 2.94 |
| 5 | C3-N4-C5-C6 50°; N4-C5-C6-C7 64°; C5-C6-C7-S8 55°; C6-C7-S8-C9 62°; C7-S8-C9-C10 -178°; C5 on N4 equatorial | 5.35 |

### CCc1coc(NC/C=C/c2[nH]nc3cc(Cl)c(F)nc23)c1

| conformer | shape | relative energy (kcal/mol) |
| --- | --- | --- |
| 1 | C1-C2-C3-C4 -119°; O5-C6-N7-C8 163°; C6-N7-C8-C9 83°; N7-C8-C9-C10 3°; C9-C10-C11-N12 178° | 0.00 |
| 2 | C1-C2-C3-C4 -119°; O5-C6-N7-C8 166°; C6-N7-C8-C9 -70°; N7-C8-C9-C10 0°; C9-C10-C11-N12 -178° | 0.56 |
| 3 | C1-C2-C3-C4 119°; O5-C6-N7-C8 -170°; C6-N7-C8-C9 -175°; N7-C8-C9-C10 13°; C9-C10-C11-N12 -179° | 0.90 |
| 4 | C1-C2-C3-C4 117°; O5-C6-N7-C8 49°; C6-N7-C8-C9 58°; N7-C8-C9-C10 -105°; C9-C10-C11-N12 -179° | 1.42 |
| 5 | C1-C2-C3-C4 117°; O5-C6-N7-C8 -165°; C6-N7-C8-C9 67°; N7-C8-C9-C10 -119°; C9-C10-C11-N12 -178° | 1.56 |

### CCc1coc(NC/C=C\c2[nH]nc3cc(Cl)c(F)nc23)c1

| conformer | shape | relative energy (kcal/mol) |
| --- | --- | --- |
| 1 | C1-C2-C3-C4 -117°; O5-C6-N7-C8 -167°; C6-N7-C8-C9 173°; N7-C8-C9-C10 72°; C9-C10-C11-N12 -23° | 0.00 |
| 2 | C1-C2-C3-C4 2°; O5-C6-N7-C8 169°; C6-N7-C8-C9 -172°; N7-C8-C9-C10 -70°; C9-C10-C11-N12 21° | 0.04 |
| 3 | C1-C2-C3-C4 -119°; O5-C6-N7-C8 59°; C6-N7-C8-C9 171°; N7-C8-C9-C10 71°; C9-C10-C11-N12 -21° | 0.98 |
| 4 | C1-C2-C3-C4 115°; O5-C6-N7-C8 167°; C6-N7-C8-C9 72°; N7-C8-C9-C10 26°; C9-C10-C11-N12 1° | 1.76 |
| 5 | C1-C2-C3-C4 115°; O5-C6-N7-C8 169°; C6-N7-C8-C9 69°; N7-C8-C9-C10 38°; C9-C10-C11-N12 -6° | 1.77 |

### C#CCC[C@@H](Br)OC

| conformer | shape | relative energy (kcal/mol) |
| --- | --- | --- |
| 1 | C2-C3-C4-C5 -60°; C3-C4-C5-Br6 176°; C4-C5-O7-C8 168° | 0.00 |
| 2 | C2-C3-C4-C5 59°; C3-C4-C5-Br6 63°; C4-C5-O7-C8 169° | 0.26 |
| 3 | C2-C3-C4-C5 -179°; C3-C4-C5-Br6 -68°; C4-C5-O7-C8 169° | 0.68 |
| 4 | C2-C3-C4-C5 -177°; C3-C4-C5-Br6 175°; C4-C5-O7-C8 170° | 1.03 |
| 5 | C2-C3-C4-C5 173°; C3-C4-C5-Br6 63°; C4-C5-O7-C8 170° | 1.22 |

17
C#CCC[C@@H](Br)OC conformer 1, 0.00 kcal/mol
C -0.25 2.11 -2.09
C -0.83 1.60 -1.17
C -1.50 0.98 -0.02
C -0.53 0.72 1.14
C 0.58 -0.21 0.72
Br 1.85 -0.39 2.26
O 0.06 -1.42 0.37
C 0.98 -2.28 -0.29
H 0.25 2.56 -2.91
H -2.30 1.63 0.32
H -1.95 0.04 -0.34
H -1.07 0.26 1.97
H -0.10 1.66 1.48
H 1.21 0.22 -0.06
H 0.42 -3.15 -0.61
H 1.42 -1.78 -1.16
H 1.78 -2.57 0.40

17
C#CCC[C@@H](Br)OC conformer 2, 0.26 kcal/mol
C 0.72 2.96 0.86
C 1.10 2.11 0.09
C 1.55 1.06 -0.82
C 1.14 -0.33 -0.35
C -0.35 -0.51 -0.20
Br -1.22 -0.30 -1.99
O -0.60 -1.75 0.32
C -1.94 -1.95 0.74
H 0.39 3.72 1.53
H 1.15 1.25 -1.81
H 2.64 1.10 -0.90
H 1.57 -0.53 0.63
H 1.51 -1.08 -1.04
H -0.82 0.29 0.38
H -1.98 -2.92 1.22
H -2.24 -1.17 1.45
H -2.61 -1.93 -0.12

17
C#CCC[C@@H](Br)OC conformer 3, 0.68 kcal/mol
C 0.45 1.04 3.78
C 0.37 0.46 2.73
C 0.26 -0.21 1.44
C 0.44 0.78 0.29
C 0.31 0.14 -1.07
Br 1.85 -1.11 -1.38
O -0.89 -0.52 -1.17
C -1.22 -0.95 -2.48
H 0.53 1.54 4.72
H -0.71 -0.70 1.36
H 1.02 -0.99 1.37
H -0.33 1.55 0.35
H 1.41 1.27 0.36
H 0.44 0.86 -1.88
H -0.52 -1.72 -2.81
H -2.22 -1.35 -2.43
H -1.19 -0.11 -3.18

17
C#CCC[C@@H](Br)OC conformer 4, 1.03 kcal/mol
C 2.28 -2.80 1.59
C 1.66 -1.80 1.32
C 0.90 -0.61 0.94
C 0.43 -0.69 -0.51
C -0.28 0.58 -0.91
Br -0.72 0.46 -2.86
O -1.41 0.73 -0.16
C -2.04 1.99 -0.29
H 2.82 -3.67 1.84
H 0.04 -0.50 1.60
H 1.53 0.27 1.08
H -0.24 -1.53 -0.65
H 1.29 -0.83 -1.17
H 0.36 1.46 -0.87
H -2.86 2.01 0.42
H -1.33 2.80 -0.07
H -2.43 2.12 -1.30